**Enthalpies of isomers of C12H12ClN3O3S (computed, gas phase, 298.15 K, ±0.9 kcal/mol)**

isomer: enthalpy above the lowest of these (kcal/mol)
- CN(CCOc1nscc1Cl)c1cccc([N+](=O)[O-])c1: 113.3
- O=S(=O)(Nc1cc(CCO)ncn1)c1cccc(Cl)c1: 38.1
- CCOC(=O)Cc1cc(Cl)c2nc[nH]c2c1SC(N)=O: 0.0